Deprotonation enthalpies (calculated, isolated molecules, 298.15 K, ±0.5 kcal/mol):

FN1CCC(S)C1:

| ion formed | atom | deprotonation enthalpy (kcal/mol) |
| --- | --- | --- |
| FN1CCC([S-])C1 | S | 345.3 |

N#CC1CCN(C(=O)O)C1:

| ion formed | atom | deprotonation enthalpy (kcal/mol) |
| --- | --- | --- |
| N#CC1CCN(C(=O)[O-])C1 | O | 336.6 |
| N#C[C-]1CCN(C(=O)O)C1 | C | 363.3 |

N#CC1CCN(C(F)(F)F)C1:

| ion formed | atom | deprotonation enthalpy (kcal/mol) |
| --- | --- | --- |
| N#C[C-]1CCN(C(F)(F)F)C1 | C | 363.1 |

N#CC1CCN(C(N)=O)C1:

| ion formed | atom | deprotonation enthalpy (kcal/mol) |
| --- | --- | --- |
| N#CC1CCN(C([NH-])=O)C1 | N | 351.8 |
| N#C[C-]1CCN(C(N)=O)C1 | C | 363.5 |

N#CC1CCN(C2CC2)C1:

| ion formed | atom | deprotonation enthalpy (kcal/mol) |
| --- | --- | --- |
| N#C[C-]1CCN(C2CC2)C1 | C | 373.7 |

N#CC1CCN(Cc2ccccc2)C1:

| ion formed | atom | deprotonation enthalpy (kcal/mol) |
| --- | --- | --- |
| N#C[C-]1CCN(Cc2ccccc2)C1 | C | 370.7 |

N#CC1CCN(F)C1:

| ion formed | atom | deprotonation enthalpy (kcal/mol) |
| --- | --- | --- |
| N#C[C-]1CCN(F)C1 | C | 366.7 |

N#CC1CCN(c2ccccc2)C1:

| ion formed | atom | deprotonation enthalpy (kcal/mol) |
| --- | --- | --- |
| N#C[C-]1CCN(c2ccccc2)C1 | C | 365.5 |

N#CC1CCNC1:

| ion formed | atom | deprotonation enthalpy (kcal/mol) |
| --- | --- | --- |
| N#C[C-]1CCNC1 | C | 373.1 |
| N#CC1CC[N-]C1 | N | 375.9 |